Deprotonation enthalpies, calculated (isolated molecules, 298.15 K, ±0.6 kcal/mol):

CP(C)c1ncnc(C(=O)NC2CCNC2)c1[Si](C)(C)C:

| ion formed | atom | deprotonation enthalpy (kcal/mol) |
| --- | --- | --- |
| CP(C)c1ncnc(C(=O)NC2CC[N-]C2)c1[Si](C)(C)C | N | 376.0 |

CC(N)(O)S:

| ion formed | atom | deprotonation enthalpy (kcal/mol) |
| --- | --- | --- |
| CC(N)(O)[S-] | S | 343.4 |

C=COC(C=CS(C)=O)C(C)(C)C:

| ion formed | atom | deprotonation enthalpy (kcal/mol) |
| --- | --- | --- |
| C=COC(C=CS([CH2-])=O)C(C)(C)C | C | 371.0 |